Calculated conformers (gas phase, atoms numbered as in the SMILES, hydrogens last, ±0.004 eV)

CNC(=O)[C@@H](NCc1cncnn1)c1cnncn1

conformer	shape	relative energy (eV)
1	C1-N2-C3-O4 -3°; N2-C3-C5-N6 172°; C3-C5-N6-C7 -93°; C5-N6-C7-C8 56°; N6-C7-C8-C9 87°; hydrogen bond N2-H···N19 2.24 Å; hydrogen bond N6-H···O4 2.18 Å	0.000
2	C1-N2-C3-O4 -2°; N2-C3-C5-N6 -174°; C3-C5-N6-C7 -143°; C5-N6-C7-C8 -180°; N6-C7-C8-C9 56°; hydrogen bond N2-H···N19 2.16 Å; hydrogen bond N6-H···O4 2.07 Å	0.073
3	C1-N2-C3-O4 -3°; N2-C3-C5-N6 25°; C3-C5-N6-C7 -147°; C5-N6-C7-C8 78°; N6-C7-C8-C9 -174°	0.096
4	C1-N2-C3-O4 -7°; N2-C3-C5-N6 168°; C3-C5-N6-C7 -83°; C5-N6-C7-C8 -175°; N6-C7-C8-C9 47°; hydrogen bond N2-H···N19 2.28 Å	0.098
5	C1-N2-C3-O4 3°; N2-C3-C5-N6 -26°; C3-C5-N6-C7 -175°; C5-N6-C7-C8 -176°; N6-C7-C8-C9 76°	0.180

CC[C@@H](CO)S(=O)(=O)c1ccccc1

conformer	shape	relative energy (eV)
1	C1-C2-C3-C4 59°; C2-C3-C4-O5 49°; C3-C4-O5-H23 54°; C2-C3-S6-O7 54°; C3-S6-C9-C10 -81°; hydrogen bond O5-H···O8 2.03 Å	0.000
2	C1-C2-C3-C4 75°; C2-C3-C4-O5 -165°; C3-C4-O5-H23 -52°; C2-C3-S6-O7 58°; C3-S6-C9-C10 -89°; hydrogen bond O5-H···O8 1.98 Å	0.013
3	C1-C2-C3-C4 76°; C2-C3-C4-O5 -162°; C3-C4-O5-H23 -60°; C2-C3-S6-O7 -176°; C3-S6-C9-C10 -102°; hydrogen bond O5-H···O7 2.04 Å	0.014
4	C1-C2-C3-C4 151°; C2-C3-C4-O5 50°; C3-C4-O5-H23 55°; C2-C3-S6-O7 -78°; C3-S6-C9-C10 -82°; hydrogen bond O5-H···O7 2.01 Å	0.046
5	C1-C2-C3-C4 -47°; C2-C3-C4-O5 -157°; C3-C4-O5-H23 -59°; C2-C3-S6-O7 180°; C3-S6-C9-C10 79°; hydrogen bond O5-H···O7 2.05 Å	0.056

O=S(=O)(N/C(=C\c1ncco1)c1nnns1)c1nccnn1

conformer	shape	relative energy (eV)
1	O1-S2-N4-C5 153°; S2-N4-C5-C6 -149°; C5-C6-C7-N8 -4°; N4-C5-C12-N13 36°; O1-S2-C17-N18 -110°; hydrogen bond N4-H···N8 1.95 Å	0.000
2	O1-S2-N4-C5 51°; S2-N4-C5-C6 128°; C5-C6-C7-N8 11°; N4-C5-C12-N13 155°; O1-S2-C17-N18 53°; hydrogen bond N4-H···N8 1.91 Å	0.008
3	O1-S2-N4-C5 19°; S2-N4-C5-C6 -147°; C5-C6-C7-N8 -4°; N4-C5-C12-N13 37°; O1-S2-C17-N18 -156°; hydrogen bond N4-H···N8 1.95 Å	0.025
4	O1-S2-N4-C5 -176°; S2-N4-C5-C6 118°; C5-C6-C7-N8 5°; N4-C5-C12-N13 165°; O1-S2-C17-N18 -178°; hydrogen bond N4-H···N8 1.98 Å	0.030
5	O1-S2-N4-C5 -179°; S2-N4-C5-C6 116°; C5-C6-C7-N8 3°; N4-C5-C12-N13 170°; O1-S2-C17-N18 0°; hydrogen bond N4-H···N8 2.01 Å	0.039

C(=C/[C@@H]1CC[C@@H]2CCS[C@H]21)/[C@H]1CCCNC1

conformer	shape	relative energy (eV)
1	C1-C2-C3-C4 -144°; C2-C1-C11-C12 124°; C1 on C11 equatorial	0.000
2	C1-C2-C3-C4 -139°; C2-C1-C11-C12 113°; C1 on C11 axial	0.090
3	C1-C2-C3-C4 57°; C2-C1-C11-C12 116°; C1 on C11 equatorial	0.114
4	C1-C2-C3-C4 58°; C2-C1-C11-C12 112°; C1 on C11 axial	0.190